Tautomers (computed, isolated molecules, 298.15 K, ±1.2 kJ/mol)

tautomer A,tautomer B,ΔH (A to B) (kJ/mol),ΔG (A to B) (kJ/mol)
C=CC(N)C=O,C=CC(N)=CO,-8,-6
C=CC(N)C=O,C=CC(=N)CO,-4,-1